Computed enthalpies of homolysis (gas phase, 298.15 K, machine-learned potential, ±0.5 kcal/mol)

COc1nc([N+](=O)[O-])c[nH]1

| bond | radicals formed | enthalpy of homolysis (kcal/mol) |
| --- | --- | --- |
| C-O | [CH3] (methyl radical) + [O]c1nc([N+](=O)[O-])c[nH]1 | 60.7 |
| C-N | COc1n[c]c[nH]1 + O=[N+][O-] | 77.3 |
| N-H | COC1=NC([N+](=O)[O-])=C[N]1 + [H] (hydrogen atom) | 90.7 |
| C-H | [CH2]Oc1nc([N+](=O)[O-])c[nH]1 + [H] (hydrogen atom) | 100.1 |
| C-O | C[O] (methoxy radical) + O=[N+]([O-])c1c[nH][c]n1 | 112.1 |
| C-H | COc1nc([N+](=O)[O-])[c][nH]1 + [H] (hydrogen atom) | 123.0 |

COc1ncc[nH]1

| bond | radicals formed | enthalpy of homolysis (kcal/mol) |
| --- | --- | --- |
| C-O | [CH3] (methyl radical) + [O]c1ncc[nH]1 | 55.9 |
| N-H | COC1=NC=C[N]1 + [H] (hydrogen atom) | 87.3 |
| C-H | [CH2]Oc1ncc[nH]1 + [H] (hydrogen atom) | 99.2 |
| C-O | C[O] (methoxy radical) + [c]1ncc[nH]1 | 109.8 |
| C-H | COc1n[c]c[nH]1 + [H] (hydrogen atom) | 117.9 |
| C-H | COc1nc[c][nH]1 + [H] (hydrogen atom) | 120.6 |

CS(=O)(=O)c1c[nH]c(-c2ccccc2)n1

| bond | radicals formed | enthalpy of homolysis (kcal/mol) |
| --- | --- | --- |
| C-S | [CH3] (methyl radical) + O=[S](=O)c1c[nH]c(-c2ccccc2)n1 | 73.4 |
| C-S | C[S](=O)=O + [c]1c[nH]c(-c2ccccc2)n1 | 87.5 |
| N-H | CS(=O)(=O)C1=C[N]C(c2ccccc2)=N1 + [H] (hydrogen atom) | 91.7 |
| C-H | [CH2]S(=O)(=O)c1c[nH]c(-c2ccccc2)n1 + [H] (hydrogen atom) | 104.6 |
| C-H | CS(=O)(=O)c1c[nH]c(-c2[c]cccc2)n1 + [H] (hydrogen atom) | 111.5 |
| C-H | CS(=O)(=O)c1c[nH]c(-c2c[c]ccc2)n1 + [H] (hydrogen atom) | 113.0 |
| C-H | CS(=O)(=O)c1c[nH]c(-c2cc[c]cc2)n1 + [H] (hydrogen atom) | 113.2 |
| C-H | CS(=O)(=O)c1[c][nH]c(-c2ccccc2)n1 + [H] (hydrogen atom) | 122.7 |
| C-C | CS(=O)(=O)c1c[nH][c]n1 + [c]1ccccc1 (phenyl radical) | 125.8 |